Reaction thermochemistry (calculated, isolated molecules, 298.15 K, from a machine-learned potential, ±2 kJ/mol):

reaction: type, ΔH (kJ/mol)
- O=CC1=CC1Cl + Br (hydrogen bromide) ⇌ O=CC1C(Cl)C1Br: addition of hydrogen bromide to the C=C bond, -148
- O=CC1=CC1Cl + C#N (hydrogen cyanide) ⇌ N#CC(O)C1=CC1Cl: addition of hydrogen cyanide to the carbonyl group, -52
- O=CC1C=C1C(=O)O + CO (methanol) ⇌ COC(=O)C1=CC1C=O + O (water): esterification with methanol, -24
- O=CC1C=C1C(=O)O + [H][H] (hydrogen) ⇌ O=C(O)C1=CC1CO: hydrogenation of the C=O bond, -69
- O=[N+]([O-])C1=CC1 + [H][H] (hydrogen) ⇌ O=[N+]([O-])C1CC1 (nitrocyclopropane): hydrogenation of the C=C bond, -271
- O=[N+]([O-])C1=CC1 + 3 [H][H] (hydrogen) ⇌ NC1=CC1 + 2 O (water): reduction of the nitro group with hydrogen, -500
- O=[N+]([O-])C1=CC1CO + C (methane) ⇌ CC1C=C1[N+](=O)[O-] + CO (methanol): exchange of groups with methane, 24
- O=[N+]([O-])C1=CC1CO + ClCl (chlorine) ⇌ O=[N+]([O-])C1=CC1C(O)Cl + Cl (hydrogen chloride): chlorination of a saturated carbon, -139
- O=[N+]([O-])C1C=C1 + ClCl (chlorine) ⇌ O=[N+]([O-])C1(Cl)C=C1 + Cl (hydrogen chloride): chlorination of a saturated carbon, -95
- O=[N+]([O-])C1C=C1 + 3 [H][H] (hydrogen) ⇌ NC1C=C1 + 2 O (water): reduction of the nitro group with hydrogen, -421
- O=[N+]([O-])C1C=C1CCO + 3 [H][H] (hydrogen) ⇌ NC1C=C1CCO + 2 O (water): reduction of the nitro group with hydrogen, -421
- O=[N+]([O-])C1C=C1CCO + Br (hydrogen bromide) ⇌ O=[N+]([O-])C1CC1(Br)CCO: addition of hydrogen bromide to the C=C bond, -109
- OB(O)C1C=C1 + Br (hydrogen bromide) ⇌ OB(O)C1CC1Br: addition of hydrogen bromide to the C=C bond, -174
- OB(O)C1C=C1 + BrBr (bromine) ⇌ OB(O)C1C(Br)C1Br: addition of bromine to the C=C bond, -212
- OC1=CC1C1CC1 + [H][H] (hydrogen) ⇌ CC(C)C1C=C1O: opening of the three-membered ring with hydrogen, -158
- OC1=CC1C1CC1 + Cl (hydrogen chloride) ⇌ OC1(Cl)CC1C1CC1: addition of hydrogen chloride to the C=C bond, -160
- OC1=CC1CF + Cl (hydrogen chloride) ⇌ OC1C(Cl)C1CF: addition of hydrogen chloride to the C=C bond, -141
- OC1=CC1CF + C (methane) ⇌ CC1C=C1O + CF (fluoromethane): exchange of groups with methane, 28
- OC1C=C1 + Br (hydrogen bromide) ⇌ OC1CC1Br: addition of hydrogen bromide to the C=C bond, -147
- OC1C=C1 + [H][H] (hydrogen) ⇌ OC1CC1 (hydroxycyclopropane): hydrogenation of the C=C bond, -206
- OC1C=C1S + Cl (hydrogen chloride) ⇌ OC1CC1(S)Cl: addition of hydrogen chloride to the C=C bond, -121
- OC1C=C1S + Br (hydrogen bromide) ⇌ OC1CC1(S)Br: addition of hydrogen bromide to the C=C bond, -128
- OCC1=CC1 + O (water) ⇌ OCC1(O)CC1: addition of water to the C=C bond, -152
- OCC1=CC1 + Br (hydrogen bromide) ⇌ OCC1(Br)CC1: addition of hydrogen bromide to the C=C bond, -175